Bonds broken and formed (computed, isolated molecules, 298.15 K, bond dissociation enthalpies in kcal/mol, from a machine-learned potential, ±0.5 kcal/mol)

CSN1CCN(S)CC1 + S -> CS + SN1CCN(S)CC1
Broken: C-S in CSN1CCN(S)CC1 58.5, S-H in S 90.9
Formed: C-S in CS 74.4, S-H in SN1CCN(S)CC1 71.0
ΔH = 149.4 - 145.4 = 4.0 kcal/mol

NN1CCN(CO)CC1 + Cl -> NN1CCN(Cl)CC1 + CO
Broken: N-C in NN1CCN(CO)CC1 82.8, Cl-H in Cl 103.0
Formed: N-Cl in NN1CCN(Cl)CC1 59.2, C-H in CO 96.0
ΔH = 185.8 - 155.2 = 30.6 kcal/mol

NN1CCN(F)CC1 + C -> CN1CCN(F)CC1 + N
Broken: N-N in NN1CCN(F)CC1 63.4, C-H in C 104.7
Formed: N-C in CN1CCN(F)CC1 79.9, N-H in N 107.2
ΔH = 168.1 - 187.1 = -19.0 kcal/mol

NN1CCN(S)CC1 + [H][H] -> NN1CCNCC1 + S
Broken: N-S in NN1CCN(S)CC1 63.3, H-H in [H][H] 104.1
Formed: N-H in NN1CCNCC1 95.5, S-H in S 90.9
ΔH = 167.4 - 186.4 = -19.0 kcal/mol

NN1CCNCC1 + CCl -> C + NN1CCNCC1Cl
Broken: H-C in NN1CCNCC1 93.6, C-Cl in CCl 83.6
Formed: H-C in C 104.7, C-Cl in NN1CCNCC1Cl 80.5
ΔH = 177.2 - 185.2 = -8.0 kcal/mol